Bond dissociation enthalpy by substituent (calculated, gas phase, 298.15 K, from a machine-learned potential, ±2 kJ/mol)

substituent	molecule	product	bond dissociation enthalpy (kJ/mol)
acetamido	CC(=O)NNC(C(=O)O)c1ccc(N)cc1	CC(=O)N[NH] + Nc1ccc([CH]C(=O)O)cc1	218
phenyl	Nc1ccc(C(Nc2ccccc2)C(=O)O)cc1	Nc1ccc([CH]C(=O)O)cc1 + [NH]c1ccccc1	240
chloro	Nc1ccc(C(NCl)C(=O)O)cc1	Nc1ccc([CH]C(=O)O)cc1 + [NH]Cl	247
trifluoromethoxy	Nc1ccc(C(NOC(F)(F)F)C(=O)O)cc1	Nc1ccc([CH]C(=O)O)cc1 + [NH]OC(F)(F)F	248
cyclopropyl	Nc1ccc(C(NC2CC2)C(=O)O)cc1	Nc1ccc([CH]C(=O)O)cc1 + [NH]C1CC1	262
methyl	CNC(C(=O)O)c1ccc(N)cc1	C[NH] + Nc1ccc([CH]C(=O)O)cc1	279
H	Nc1ccc(C(N)C(=O)O)cc1	Nc1ccc([CH]C(=O)O)cc1 + [NH2]	289
chloromethyl	Nc1ccc(C(NCCl)C(=O)O)cc1	Nc1ccc([CH]C(=O)O)cc1 + [NH]CCl	292